# Geometry (calculated, gas phase, Å, at the energy minimum)

35
C10H14F3N5S2Si
H 1.78 1.21 0.97
N -0.33 2.52 4.23
Si 1.81 -0.70 -0.54
H 1.11 -2.81 -1.61
H -0.20 -1.63 -1.70
H 0.86 -0.65 2.25
H -0.26 2.42 0.39
C -2.90 0.00 -1.36
S -1.99 1.51 2.74
N -2.04 0.44 -0.40
H 3.86 -0.71 0.86
C -0.37 1.00 2.63
F -3.79 -1.84 -0.23
C 0.59 -2.02 -1.06
F -4.88 0.02 -0.11
F -4.88 -1.12 -1.94
C 0.18 -0.02 1.68
H 3.22 0.94 -1.77
H 3.72 -2.20 -0.07
S -1.24 1.04 -2.70
N -1.58 2.57 3.97
N 0.39 1.64 3.49
H -0.63 -0.63 1.30
C 0.12 1.65 -0.28
C 0.96 0.63 0.52
H 3.16 -0.61 -2.60
C -4.13 -0.75 -0.92
H 0.12 -2.49 -0.20
N -2.66 0.21 -2.63
H 1.80 0.49 -2.73
C 3.16 -1.46 0.51
H 0.76 2.16 -1.00
H 2.75 -1.98 1.38
C -1.04 1.05 -0.99
C 2.56 0.11 -2.05
SMILES: C[Si](C)(C)[C@H](Cc1nnns1)Cc1nc(C(F)(F)F)ns1